# Geometry, computed (isolated molecules, Å, at the energy minimum)

49
C17H26N4O2
O -0.663 3.664 5.553
H -1.272 -3.292 -1.520
C 1.616 -1.525 -3.281
C -0.263 -2.958 -1.745
H -1.185 4.942 4.077
C -1.338 -0.761 -1.813
C 2.290 -1.344 -0.941
H 2.073 -2.267 -0.405
O -0.011 -3.313 -3.097
H 2.389 -0.561 -0.190
N -0.738 1.329 5.081
H -0.668 -0.682 0.587
C -1.000 2.381 6.031
H -2.446 0.114 -3.438
H 3.956 -2.503 -1.724
H 3.671 -1.797 -3.989
C 3.109 -1.214 -3.258
H -2.163 4.154 1.812
H -2.067 2.369 6.278
H 4.348 -0.814 -1.503
C -1.516 2.922 3.429
C 1.134 -1.016 -1.908
H 3.260 -0.161 -3.501
N -1.760 2.265 1.118
H -0.615 -0.315 2.973
C -1.486 -0.379 -3.283
H 1.517 -3.360 -4.426
C -1.838 3.162 2.108
H 1.031 0.069 -1.968
H -1.437 -1.259 -3.920
H 1.999 -3.587 -2.738
C -1.321 1.044 1.445
C 1.340 -3.017 -3.408
H -0.619 1.201 -1.227
C -0.946 0.691 2.750
H -2.350 0.992 -1.101
C -1.061 1.634 3.755
H -2.549 4.150 4.881
C -1.538 3.996 4.484
H -0.705 0.318 -3.590
H 1.101 -1.012 -4.092
C -1.400 0.486 -0.939
N -1.288 0.101 0.448
H 0.162 0.889 5.183
H -2.189 -1.387 -1.531
C 3.556 -1.494 -1.810
H -0.418 2.204 6.930
H 0.450 -3.505 -1.116
N -0.152 -1.556 -1.462

Structure: C[C@H](CNc1cc2c(cn1)COCN2)N1COC[C@@H]2CCC[C@@H]21

31
C13H15NO2
H 5.260 -3.143 -0.268
C 4.052 -1.400 -0.755
O 4.082 -0.199 -0.940
H 0.896 -3.625 -0.005
C 5.275 -2.271 -0.920
C -0.716 -2.231 0.141
H -4.536 1.596 -0.571
C -4.166 2.205 0.253
H -2.365 2.881 2.226
C -0.045 0.054 -0.125
C -1.911 1.190 0.081
C -2.169 3.357 1.264
O -0.557 1.316 -0.135
H -4.714 3.146 0.256
C 0.611 -2.580 -0.036
H -3.266 -0.473 0.401
H 5.328 -2.613 -1.953
N 2.921 -2.093 -0.414
H 6.156 -1.673 -0.711
H -2.485 2.989 -0.819
C 1.608 -1.611 -0.258
H -1.462 -2.994 0.310
H -2.681 4.319 1.247
H -1.099 3.533 1.181
C -1.059 -0.878 0.096
H -4.384 1.687 1.187
C 1.293 -0.256 -0.307
C -2.672 2.469 0.126
H 2.046 0.493 -0.478
C -2.269 -0.108 0.226
H 3.029 -3.085 -0.300

Structure: CC(=O)Nc1ccc2cc(C(C)C)oc2c1

22
C7H10N2O2S
C -0.646 -0.961 2.753
N -0.855 0.692 0.998
H -1.019 2.038 -0.563
N 0.429 -1.284 0.609
O 0.870 -0.245 -3.516
H 0.187 -1.559 3.115
H 2.312 2.198 -3.527
H 1.284 -1.506 -1.262
C -0.323 -0.480 1.374
S 0.569 0.909 -2.724
O -0.469 1.818 -3.105
H -2.762 -1.209 2.367
H 1.874 2.671 -1.860
C 0.693 -0.861 -0.624
H -2.167 -2.140 3.743
H -1.804 -2.670 2.099
C -0.584 1.102 -0.237
C 0.214 0.355 -1.093
C 2.058 1.838 -2.532
H -0.774 -0.094 3.398
C -1.925 -1.798 2.739
H 2.839 1.185 -2.152

Structure: CCc1ncc(S(C)(=O)=O)cn1

24
C10H11BrO2
C -2.898 1.021 -0.258
C -0.407 0.999 0.955
H 0.854 1.518 -2.408
H 0.568 0.999 1.426
H -3.860 1.025 -0.749
O 2.487 -0.448 0.549
H 2.826 -2.963 0.860
C 1.772 -2.903 1.114
Br -2.082 -0.221 -2.649
C 0.681 -0.122 -1.027
C -1.799 0.469 -0.906
C -1.492 1.556 1.616
C 1.483 0.993 -1.690
H -3.596 1.995 1.515
H 1.666 -2.447 2.095
H 1.314 -3.885 1.097
C -2.743 1.564 1.010
C 1.531 -0.888 -0.037
H 2.349 0.589 -2.211
O 1.066 -2.134 0.134
H 1.834 1.701 -0.943
H -1.361 1.982 2.600
H 0.343 -0.836 -1.776
C -0.535 0.435 -0.318

Structure: COC(=O)[C@H](C)c1ccccc1Br

57
C17H34NO2PS2
H -0.331 1.311 -1.301
H 0.739 4.090 2.079
C -2.807 -1.656 2.519
O 0.741 -1.167 -1.964
C -0.271 3.882 1.725
H 1.006 -4.525 -0.008
H -1.858 5.024 1.129
H 0.259 -3.405 -1.151
H -1.212 2.946 0.051
H 2.133 2.298 -0.876
H 2.715 -1.970 2.070
H -0.798 3.381 2.543
H -0.385 -0.146 1.928
C -1.995 0.284 0.584
C 1.800 1.379 -1.355
O 1.156 -1.130 0.249
H -4.846 -0.277 -0.343
H 2.581 0.639 -1.169
H 3.331 -3.618 -0.377
H 0.125 -1.334 -3.875
C 1.410 0.383 -3.693
C -0.838 0.734 1.475
C 0.566 -3.533 -0.117
H -5.427 -1.359 0.921
C 1.641 1.634 -2.854
H 2.330 -0.205 -3.739
H -2.352 1.123 -0.021
H 0.433 3.464 -0.239
H 2.643 -2.553 -1.615
P -3.449 -0.179 1.642
H -2.355 -2.374 1.834
C 1.962 -2.695 1.761
C -0.212 2.983 0.498
C 2.873 -2.645 -0.558
H 2.360 -3.696 1.929
H -3.640 -2.130 3.039
H -2.073 -1.357 3.267
H 1.162 0.668 -4.718
H -0.834 5.812 2.108
S -1.459 -1.044 -0.537
C 0.345 -0.608 -0.746
N -0.877 5.157 1.339
H 3.589 -1.871 -0.283
C 0.240 1.528 0.717
H -1.224 1.354 2.288
C 0.493 0.923 -0.694
C -4.534 -1.000 0.410
C 1.615 -2.511 0.292
H 0.805 2.326 -2.998
C 0.316 -0.527 -3.169
H -0.626 -0.000 -3.007
H -0.313 -3.472 0.522
H 2.531 2.144 -3.226
H 2.043 0.313 1.653
H -4.047 -1.841 -0.084
H 1.074 -2.563 2.378
S 1.746 1.611 1.764

Structure: CP(C)[C@H]1C[C@](S)(CCN)[C@H]2CCCCO[C@]2(OC(C)(C)C)S1